Computed geometry (gas phase, Å, at the energy minimum):

29
C10H18O
H 1.3822 -3.3972 0.5452
C -1.1927 0.9419 -0.1004
H 1.4178 1.6666 0.1919
H -2.0529 2.5776 1.0079
H -0.3121 2.4396 -1.4150
C 1.8203 -2.5038 0.1113
H -1.1256 1.1204 -2.2637
H -0.4090 -1.6620 1.2690
C -1.2147 1.8859 1.1014
C 1.7221 -1.2645 0.9545
H -1.3417 1.3413 2.0365
H -0.1079 -0.6936 -0.9314
C 1.3853 0.6846 -0.2854
C -2.4645 0.0948 -0.0807
C 0.0269 0.0056 -0.1004
H 2.2248 -1.4433 1.9075
O 2.3610 -0.1500 0.3434
H -2.5227 -0.5098 0.8249
C 2.3906 -2.5544 -1.0896
H -3.3481 0.7336 -0.1145
H 0.2118 -0.1983 2.0524
H 2.4264 -3.4753 -1.6528
H 2.8467 -1.6730 -1.5181
H -2.4981 -0.5758 -0.9409
C -1.1714 1.7686 -1.3869
H 1.6478 0.8046 -1.3370
H -2.0729 2.3780 -1.4636
C 0.2744 -0.8217 1.1603
H -0.3038 2.4798 1.1744
SMILES: C=C[C@@H]1C[C@@H](C(C)(C)C)CO1

29
C10H18O
C 0.3887 1.7481 1.9211
H 0.0798 -0.8081 1.4039
H -2.0042 -0.8856 -2.8002
C -2.3310 -1.4239 -1.9173
C 0.2766 -0.2745 0.4674
H 2.0209 2.6959 -0.0694
C 1.1155 0.9617 0.8311
H 3.0513 1.3413 1.7284
H -1.7691 -2.0613 0.0281
C -1.3795 -1.4182 -0.7709
H 3.0469 -0.0231 0.6127
H 1.5779 -0.7583 -1.2243
C 0.9366 -1.2635 -0.4994
H 1.5335 -2.0126 0.0217
H 2.3260 -0.1928 2.2167
H -0.9682 0.6673 -1.0438
H -1.8459 0.3221 0.4575
H -0.5790 2.1077 1.5703
C -3.5182 -2.0253 -1.8881
C 2.4643 0.4916 1.3777
H -4.1947 -1.9836 -2.7290
H -3.8410 -2.5776 -1.0151
C 1.3533 1.8851 -0.3634
C -1.0686 -0.0359 -0.2148
O -0.1147 -1.9167 -1.2131
H 0.9786 2.6145 2.2239
H 0.4250 2.3349 -0.7143
H 0.2222 1.1273 2.8030
H 1.8171 1.3635 -1.2004
SMILES: C=C[C@@H]1C[C@H](C(C)(C)C)CO1

22
C4H9N3O5S
H 1.8756 -1.4771 2.4479
S 1.0945 -1.6394 -0.5024
C 2.0003 -0.2715 -1.1325
O -2.3409 3.1964 -1.3021
C 0.4334 -1.0406 1.0749
H 2.7359 0.0131 -0.3867
N -1.5017 0.0292 0.0059
O -0.0313 -1.9072 -1.3663
H 2.4802 -0.6300 -2.0401
H -0.1637 -1.9029 1.3983
H -2.6039 1.6506 0.6702
O -0.5470 1.9953 -1.5274
H -1.3845 -0.6909 -0.6969
C -2.3401 1.1320 -0.2447
H 1.2636 0.0720 2.5306
H 1.3086 0.5380 -1.3533
H -3.2263 0.8470 -0.8005
O 1.9956 -2.7044 -0.1847
C -0.5117 0.1551 0.9334
O -0.4004 1.1221 1.6579
N 1.5326 -0.6897 1.9219
N -1.6687 2.2029 -1.1033
SMILES: CS(=O)(=O)[C@@H](N)C(=O)NC[N+](=O)[O-]

22
C9H10N2O
H 0.6888 -2.2047 -0.2609
H 0.5797 0.9644 3.5299
C 1.3942 -1.7858 1.7296
C -0.1025 0.5460 1.5434
C -0.0687 -0.3439 0.4721
N -3.0319 1.2973 -0.4083
N -0.5413 1.0715 -2.9843
H 0.2508 1.8644 -1.1398
C 0.6157 0.2718 2.7013
C 0.6813 -1.5126 0.5673
H 1.9678 -2.6989 1.8013
H 1.0540 0.4328 -1.8073
C -0.7751 -0.0144 -0.8253
C 1.3658 -0.8950 2.7966
C -2.0572 0.6928 -0.5577
H -0.7030 1.4444 1.4828
O -1.0261 -1.1862 -1.5542
H -1.2930 1.7479 -2.9524
C 0.0927 0.9283 -1.6806
H 0.1193 1.3766 -3.6832
H 1.9178 -1.1120 3.6998
H -1.1291 -0.8849 -2.4701
SMILES: N#C[C@@](O)(CN)c1ccccc1

20
C6H9ClO4
O -0.4178 -1.6103 -0.9736
C -0.8098 1.4134 2.0865
H -2.1652 -0.8331 -1.7733
C 0.9179 -0.0877 1.0882
H -1.0706 2.4352 2.3396
C -1.5720 -1.7422 -1.8196
C 0.4617 1.3470 1.2731
O 2.3774 0.5722 -0.7105
C 0.3771 -0.5983 -1.2707
H 1.9890 0.9261 -1.5225
C 1.5157 -0.4410 -0.2759
H -2.1234 -2.5847 -1.4215
H 2.0373 -1.3926 -0.1714
O 0.8233 -0.9126 1.9623
H 1.2603 1.8722 1.8033
H -1.2628 -1.9274 -2.8442
H -0.7346 0.8089 2.9841
O 0.2406 0.1564 -2.2034
Cl -2.1815 0.7572 1.1380
H 0.3375 1.8413 0.3114
SMILES: COC(=O)[C@@H](O)C(=O)CCCl

25
C7H13N3O2
H 0.3334 -0.3827 -1.9893
H 0.0800 1.8685 -0.9098
H -1.1312 -0.5907 0.5388
N 3.3638 -1.9919 0.2680
H -0.4899 2.2269 1.4888
H -2.6527 1.3875 2.3973
H -1.3080 2.9452 -0.7448
C -0.5872 0.1398 1.1457
O 3.8101 -2.4223 -0.9555
H -2.9276 2.6478 1.1949
C -2.5458 1.6389 1.3423
H -0.7094 -0.1284 2.1980
C -0.9554 1.9275 -0.5802
H 0.5828 -1.7932 -3.0378
C 1.8030 -1.7596 -1.3105
N 1.3005 -1.2031 1.1065
N 2.8426 -2.2573 -1.9144
H -3.1748 0.9577 0.7665
C 2.1391 -1.6029 0.0672
C -1.0946 1.5436 0.8871
H 1.8502 -1.1091 1.9553
H -1.5555 1.2619 -1.2045
H -0.3003 -1.9528 -1.5090
O 0.7977 0.1016 0.8075
C 0.5290 -1.4528 -2.0081
SMILES: Cc1nonc1NOCC(C)C